**Proton affinities (computed, isolated molecules, 298.15 K, ±0.5 kcal/mol)**

**OCCSCCCl**

| ion formed | atom | proton affinity (kcal/mol) |
| --- | --- | --- |
| OCC[SH+]CCCl | S | 203.1 |
| [OH2+]CCSCCCl | O | 196.3 |

**CCc1nc(Br)co1**

| ion formed | atom | proton affinity (kcal/mol) |
| --- | --- | --- |
| CCc1[nH+]c(Br)co1 | N | 213.6 |

**CSCSC[N+](=O)[O-]**

| ion formed | atom | proton affinity (kcal/mol) |
| --- | --- | --- |
| C[SH+]CSC[N+](=O)[O-] | S | 196.0 |
| CSC[SH+]C[N+](=O)[O-] | S | 185.1 |

**CSc1cscc1C#N**

| ion formed | atom | proton affinity (kcal/mol) |
| --- | --- | --- |
| CSc1cscc1C#[NH+] | N | 196.7 |
| C[SH+]c1cscc1C#N | S | 194.3 |